# Computed geometry and vibrations (isolated molecules, Å, at the energy minimum)

## COC(=O)c1ccc2nc(S)[nH]c2c1, C9H8N2O2S

Frequencies (harmonic, cm-1): 42, 72, 116, 124, 160, 175, 193, 211, 271, 280, 333, 347, 415, 432, 436, 453, 529, 596, 628, 690, 691, 757, 789, 818, 840, 851, 910, 911, 945, 978, 984, 1023, 1119, 1144, 1186, 1187, 1223, 1244, 1275, 1306, 1329, 1378, 1427, 1477, 1482, 1496, 1505, 1509, 1544, 1627, 1674, 1770, 2724, 3065, 3147, 3179, 3209, 3210, 3227, 3672
Zero-point energy: 100.5 kcal/mol
Entropy at 298.15 K (vibrations below 60 cm^-1 counted as 60): 464.8 J/(mol K)
Rotational constants (GHz): 2.455, 0.257, 0.233

22
COC(=O)c1ccc2nc(S)[nH]c2c1
H -0.323 4.963 1.233
H -1.265 -5.498 -1.380
H -2.908 -0.717 -0.166
C -1.834 -0.604 -0.141
N -1.333 -2.995 -0.743
O -0.080 3.025 0.748
C -1.240 0.610 0.159
N 0.898 -2.778 -0.691
H 1.130 4.209 1.948
C 0.160 0.750 0.192
S 0.050 -5.267 -1.325
C 0.808 2.046 0.513
C -1.002 -1.689 -0.414
C 0.394 -1.529 -0.376
O 2.003 2.216 0.560
C 0.510 4.290 1.060
H 1.864 -3.039 -0.768
C 1.004 -0.324 -0.075
H 1.120 4.637 0.231
H 2.075 -0.186 -0.041
C -0.182 -3.591 -0.897
H -1.851 1.472 0.374

## COC(=O)c1nc2ccc(C(N)=O)cc2[nH]1, C10H9N3O3

Frequencies (harmonic, cm-1): 44, 54, 80, 93, 118, 152, 178, 187, 271, 274, 304, 323, 376, 382, 410, 436, 493, 535, 557, 559, 596, 627, 637, 656, 750, 758, 787, 804, 805, 844, 859, 912, 954, 973, 975, 1038, 1098, 1106, 1150, 1173, 1185, 1223, 1247, 1281, 1310, 1345, 1367, 1391, 1461, 1472, 1487, 1498, 1506, 1533, 1572, 1620, 1628, 1674, 1754, 1770, 3069, 3153, 3190, 3192, 3212, 3216, 3598, 3656, 3731
Zero-point energy: 118.2 kcal/mol
Entropy at 298.15 K (vibrations below 60 cm^-1 counted as 60): 492.0 J/(mol K)
Rotational constants (GHz): 1.997, 0.223, 0.202

25
COC(=O)c1nc2ccc(C(N)=O)cc2[nH]1
C 2.151 -1.266 1.125
C -0.911 1.376 -0.729
H -3.244 4.551 -1.353
C 1.374 -3.691 1.239
O -1.414 3.571 -1.364
C 1.948 0.057 0.785
C -0.231 -0.601 -0.067
C -0.031 -1.937 0.264
O 0.729 -4.583 0.720
N 0.278 1.628 -0.240
O -2.950 1.966 -1.734
H 2.380 -4.894 2.504
H -2.154 -0.298 -0.985
H 2.701 0.811 0.963
N -1.276 0.063 -0.655
H -1.813 5.468 -1.904
N 2.339 -3.947 2.171
C 1.172 -2.254 0.875
C -2.328 4.516 -1.937
H 3.098 -1.555 1.558
C 0.732 0.396 0.186
H -2.564 4.237 -2.960
H -0.752 -2.717 0.067
H 2.635 -3.224 2.798
C -1.870 2.329 -1.329

## COC(=O)c1nc2ccc(C)cc2[nH]1, C10H10N2O2

Frequencies (harmonic, cm-1): 53, 70, 79, 106, 138, 156, 199, 257, 274, 324, 328, 352, 408, 438, 517, 543, 551, 610, 636, 656, 769, 773, 802, 807, 825, 861, 862, 957, 972, 976, 1025, 1039, 1064, 1146, 1155, 1185, 1194, 1226, 1252, 1294, 1308, 1354, 1373, 1418, 1459, 1472, 1488, 1493, 1498, 1502, 1506, 1538, 1574, 1622, 1678, 1765, 3039, 3068, 3105, 3127, 3150, 3177, 3186, 3188, 3211, 3660
Zero-point energy: 118.4 kcal/mol
Entropy at 298.15 K (vibrations below 60 cm^-1 counted as 60): 463.2 J/(mol K)
Rotational constants (GHz): 2.551, 0.330, 0.293

24
COC(=O)c1nc2ccc(C)cc2[nH]1
C -2.448 -2.363 -2.846
C -1.281 -1.575 -0.770
H -1.662 -2.434 -0.234
H 3.505 1.720 3.859
C -1.084 -0.246 -2.791
O 2.128 2.113 2.356
C 0.041 0.496 -0.830
O 1.328 0.294 3.414
N 0.817 1.267 0.013
C 0.778 0.627 1.155
H -0.102 -1.125 1.911
C -0.463 -0.627 -0.152
C -0.277 0.691 -2.179
H -1.861 -2.905 -3.589
C 2.780 2.480 3.579
H -3.256 -1.858 -3.374
C 1.435 0.986 2.427
H -1.348 -0.121 -3.833
H 0.101 1.550 -2.714
H 3.270 3.422 3.370
H -2.887 -3.091 -2.167
N 0.027 -0.515 1.123
C -1.590 -1.377 -2.105
H 2.050 2.590 4.376

## COC(=O)c1nc2ccc(CN)cc2[nH]1, C10H11N3O2

Frequencies (harmonic, cm-1): 40, 48, 77, 103, 115, 151, 175, 219, 251, 274, 286, 326, 341, 405, 414, 445, 535, 548, 551, 632, 656, 670, 764, 781, 802, 803, 839, 856, 868, 891, 910, 969, 973, 976, 1039, 1098, 1141, 1153, 1156, 1185, 1193, 1226, 1252, 1296, 1308, 1352, 1366, 1380, 1400, 1460, 1476, 1487, 1498, 1498, 1506, 1533, 1572, 1622, 1667, 1676, 1766, 3052, 3069, 3099, 3152, 3168, 3180, 3188, 3210, 3491, 3574, 3659
Zero-point energy: 129.9 kcal/mol
Entropy at 298.15 K (vibrations below 60 cm^-1 counted as 60): 484.9 J/(mol K)
Rotational constants (GHz): 2.212, 0.258, 0.236

26
COC(=O)c1nc2ccc(CN)cc2[nH]1
H -1.730 1.165 -1.710
N -1.210 -0.596 0.531
H -0.898 2.325 -3.624
N 0.902 -1.093 1.099
C 0.898 -0.240 0.012
H -1.273 -4.282 3.816
C 0.359 1.454 -2.134
C -0.623 -3.518 4.233
C 1.974 0.290 -0.709
H 0.227 -3.965 4.733
H 0.784 2.193 -4.096
N 0.337 3.835 -2.912
O -2.165 -2.166 2.585
H 1.294 3.970 -2.612
H -1.192 -2.896 4.918
H 2.498 1.547 -2.348
H -2.212 -0.624 0.601
C -0.966 -2.093 2.438
C -0.420 0.083 -0.359
H 2.990 0.039 -0.439
C -0.712 0.928 -1.431
H -0.240 4.074 -2.115
C 1.686 1.126 -1.767
C 0.124 2.429 -3.261
C -0.366 -1.272 1.368
O -0.065 -2.715 3.184

## COC(=O)c1nc2ccc(NC(C)=O)cc2[nH]1, C11H11N3O3

Frequencies (harmonic, cm-1): 15, 37, 52, 73, 83, 86, 147, 149, 164, 218, 264, 277, 289, 334, 373, 384, 417, 440, 521, 536, 551, 556, 605, 639, 646, 657, 666, 772, 789, 801, 819, 831, 870, 891, 957, 967, 973, 977, 1022, 1040, 1058, 1150, 1159, 1186, 1202, 1228, 1250, 1268, 1292, 1310, 1352, 1385, 1405, 1462, 1468, 1480, 1487, 1497, 1498, 1506, 1539, 1560, 1577, 1636, 1679, 1759, 1766, 3052, 3068, 3126, 3151, 3169, 3171, 3188, 3215, 3254, 3640, 3657
Zero-point energy: 135.4 kcal/mol
Entropy at 298.15 K (vibrations below 60 cm^-1 counted as 60): 530.2 J/(mol K)
Rotational constants (GHz): 1.568, 0.189, 0.169

28
COC(=O)c1nc2ccc(NC(C)=O)cc2[nH]1
C 1.488 -1.656 -0.905
C 1.236 -0.426 -1.561
C 0.367 0.513 -1.026
H 1.085 -2.923 0.783
H 0.179 1.445 -1.531
C -3.397 0.091 5.090
H 2.455 1.426 -5.567
H 2.510 -0.987 -3.062
H -1.533 1.736 0.852
N 1.916 -0.229 -2.775
C -1.371 0.018 2.056
N -0.721 -1.118 2.023
O 1.219 1.854 -3.392
C 2.801 0.741 -4.801
H 3.813 1.023 -4.512
O -2.844 1.585 2.999
H 2.826 -0.273 -5.198
H 2.175 -2.355 -1.365
C -2.311 0.502 3.085
H -4.379 0.276 4.662
H -3.437 -0.711 5.816
C 0.888 -1.982 0.291
C -0.229 0.163 0.186
H -3.025 1.006 5.543
C 1.890 0.862 -3.602
N -1.119 0.830 0.984
C 0.007 -1.052 0.852
O -2.492 -0.362 4.075

## COC(=O)c1nc2ccc(S)cc2[nH]1, C9H8N2O2S

Frequencies (harmonic, cm-1): 48, 74, 93, 100, 126, 154, 190, 214, 272, 299, 312, 346, 391, 432, 443, 546, 550, 611, 625, 655, 711, 769, 798, 802, 825, 854, 862, 934, 949, 968, 975, 1037, 1090, 1148, 1170, 1185, 1223, 1251, 1279, 1307, 1346, 1359, 1455, 1473, 1485, 1498, 1506, 1518, 1567, 1614, 1668, 1766, 2712, 3069, 3152, 3189, 3192, 3198, 3214, 3658
Zero-point energy: 100.4 kcal/mol
Entropy at 298.15 K (vibrations below 60 cm^-1 counted as 60): 470.2 J/(mol K)
Rotational constants (GHz): 2.419, 0.258, 0.233

22
COC(=O)c1nc2ccc(S)cc2[nH]1
H 2.652 -3.749 -2.181
C -2.248 0.871 0.917
H 1.293 2.383 1.739
C -1.078 0.361 0.354
H 2.497 -2.656 -3.567
S -3.574 2.673 2.438
O 0.309 -2.574 -2.141
C 0.321 1.971 1.511
H 3.970 -2.603 -2.556
C 0.509 -0.734 -0.695
N 1.173 0.178 -0.032
N -0.845 -0.680 -0.506
C -0.831 2.501 2.056
C 2.899 -2.763 -2.563
H -0.770 3.358 2.712
C 0.196 0.884 0.640
O 2.359 -1.750 -1.704
C 1.040 -1.783 -1.589
C -2.102 1.953 1.770
H -3.220 0.442 0.719
H -3.051 3.024 3.617
H -1.499 -1.306 -0.940